# Conformers of O=C/C=C/C=C\S, computed (isolated molecules, atoms numbered as in the SMILES, hydrogens last, ±0.004 eV)

conformer  shape                                                     energy above the lowest (eV)
1          O1-C2-C3-C4 -180°; C3-C4-C5-C6 -179°; C5-C6-S7-H13 -179°  0.000
2          O1-C2-C3-C4 180°; C3-C4-C5-C6 180°; C5-C6-S7-H13 1°       0.031
3          O1-C2-C3-C4 0°; C3-C4-C5-C6 180°; C5-C6-S7-H13 180°       0.084
4          O1-C2-C3-C4 1°; C3-C4-C5-C6 -177°; C5-C6-S7-H13 1°        0.090
5          O1-C2-C3-C4 180°; C3-C4-C5-C6 -35°; C5-C6-S7-H13 -8°      0.145